# Enthalpies of isomers, calculated (gas phase, 298.15 K)

## C6H9NOS (±0.008 eV)

| isomer | relative enthalpy (eV) |
| --- | --- |
| C/C(=C/CC#N)[S@](C)=O | 0.050 |
| C/C(=C\CC#N)[S@](C)=O | 0.000 |

## C7H12OSi (±0.018 eV)

| isomer | relative enthalpy (eV) |
| --- | --- |
| C#CC[SiH2]OCCC=C | 0.034 |
| C#CCCO[SiH2]C(=C)C | 0.050 |
| C=C(C)[SiH2]OCC#CC | 0.000 |

## C15H14O (±0.03 eV)

| isomer | relative enthalpy (eV) |
| --- | --- |
| C=CCOc1cccc(-c2ccccc2)c1 | 0.506 |
| CC(=O)c1cccc2ccc(C3CC3)cc12 | 0.118 |
| CC(=O)c1ccc2cccc(C3CC3)c2c1 | 0.000 |
| C=Cc1cccc(OCc2ccccc2)c1 | 0.472 |